**Computed reaction energies (isolated molecules, 298.15 K, ±0.02 to 0.04 eV)**

reaction,heat of reaction (eV),ΔG (eV)
CC(C)(C)c1ccc2c(C(=O)O)c[nH]c2c1 + nitric acid (O[N+](=O)[O-]) = CC(C)(C)c1ccc2c(C(=O)O)c([N+](=O)[O-])[nH]c2c1 + water (O),-1.042,-0.950
C=CS(=O)(=O)CCCOC + water (O) = COCCCS(=O)(=O)C(C)O,-0.653,-0.166
C#CCOC(=O)CON=O + chlorine (ClCl) = C#CC(Cl)OC(=O)CON=O + hydrogen chloride (Cl),-1.130,-1.099
C=C(C=CCN)S(C)(=O)=O + hydrogen ([H][H]) = CC(C=CCN)S(C)(=O)=O,-1.324,-0.973
CC(C)CNC(=O)C(CCO)C(F)(F)F = C=CC(C(=O)NCC(C)C)C(F)(F)F + water (O),0.420,-0.101
NC=CCOO + hydrogen chloride (Cl) = NCC(Cl)COO,-0.502,-0.025
CN(C)C1CCCN1 + chlorine (ClCl) = CN(C)C1NCCC1Cl + hydrogen chloride (Cl),-1.371,-1.367
[SiH3]c1cccc(CCl)c1 + methane (C) = chloromethane (CCl) + Cc1cccc([SiH3])c1,0.129,0.051